Computed bond lengths and angles of COC(=O)[P@H]CCC(C)=O (isolated molecules, atoms numbered as in the SMILES, hydrogens last):

bond: length (Å)
C1-O2: 1.435
O2-C3: 1.342
C3=O4: 1.206
C3-P5: 1.851
P5-C6: 1.836
C6-C7: 1.517
C7-C8: 1.515
C8-C9: 1.507
C8=O10: 1.211

angle: value (degrees)
C1-O2-C3: 114.6
O2-C3-O4: 123.7
O2-C3-P5: 111.2
O4-C3-P5: 124.9
C3-P5-C6: 99.0
P5-C6-C7: 116.5
C6-C7-C8: 113.1
C7-C8-C9: 116.0
C7-C8-O10: 122.0
C9-C8-O10: 122.1